Computed reaction energies (isolated molecules, 298.15 K, from a machine-learned potential, ±0.8 kcal/mol):

reaction: type, ΔH (kcal/mol), ΔG (kcal/mol), log10 K
CSc1cccc(NCC(=O)O)c1 = CNc1cccc(SC)c1 + O=C=O: loss of carbon dioxide, -4.8, -15.9, 11.7
CSc1cccc(NCC(=O)O)c1 + ClCl = CSc1cccc(NC(Cl)C(=O)O)c1 + Cl: chlorination of a saturated carbon, -28.4, -27.7, 20.3
CSc1cccc(NCC(=O)O)c1 + O[N+](=O)[O-] = CSc1cccc(NCC(=O)O)c1[N+](=O)[O-] + O: nitration of the aromatic ring with nitric acid, -25.0, -23.3, 17.1
CSc1cccc(NCC(=O)O)c1 + ClCl = O=C(O)CNc1cccc(SCCl)c1 + Cl: chlorination of a saturated carbon, -26.0, -25.3, 18.5
CSc1cccc(NCC2CC2)c1 + ClCl = CSc1cccc(NCC2(Cl)CC2)c1 + Cl: chlorination of a saturated carbon, -30.9, -29.5, 21.6
CSc1cccc(NCC2CC2)c1 + [H][H] = CCCCNc1cccc(SC)c1: opening of the three-membered ring with hydrogen, -36.4, -28.0, 20.5
CSc1cccc(NCC2CC2)c1 + ClCl = CSc1ccc(Cl)c(NCC2CC2)c1 + Cl: chlorination of the aromatic ring, -30.7, -30.1, 22.1
CSc1cccc(NCC2CC2)c1 + [H][H] = CSc1cccc(NCC(C)C)c1: opening of the three-membered ring with hydrogen, -38.5, -30.0, 22.0
CSc1cccc(NCCN)c1 + OO = CS(=O)c1cccc(NCCN)c1 + O: oxidation of the sulfur atom with hydrogen peroxide, -52.1, -50.6, 37.1
CSc1cccc(NCCN)c1 + ClCl = CSc1cc(NCCN)ccc1Cl + Cl: chlorination of the aromatic ring, -28.1, -27.5, 20.2
CSc1cccc(NCCN)c1 + C = CCN + CNc1cccc(SC)c1: exchange of groups with methane, 7.0, 4.3, -3.2
CSc1cccc(NCCN)c1 + O[N+](=O)[O-] = CSc1ccc([N+](=O)[O-])c(NCCN)c1 + O: nitration of the aromatic ring with nitric acid, -32.0, -30.5, 22.4